Calculated reaction enthalpies from bond strengths (gas phase, 298.15 K, bond dissociation enthalpies in kJ/mol, from a machine-learned potential, ±2 kJ/mol):

N#CC(N)C(=O)NCC1CCC1 + methane, C → CC(=O)C(N)C#N + aminomethylcyclobutane, NCC1CCC1; broken C-N in N#CC(N)C(=O)NCC1CCC1 422, C-H in methane, C 438; formed C-C in CC(=O)C(N)C#N 366, N-H in aminomethylcyclobutane, NCC1CCC1 416; ΔH 860 - 782 = 78 kJ/mol

N#CC(N)C(=O)NCCN + chloromethane, CCl → methane, C + N#CC(N)C(=O)NC(Cl)CN; broken H-C in N#CC(N)C(=O)NCCN 388, C-Cl in chloromethane, CCl 350; formed H-C in methane, C 438, C-Cl in N#CC(N)C(=O)NC(Cl)CN 334; ΔH 738 - 772 = -34 kJ/mol

N#CC(N)C(=O)NCCc1ccccc1 + methane, C → CC(=O)NCCc1ccccc1 + N#CCN; broken C-C in N#CC(N)C(=O)NCCc1ccccc1 294, C-H in methane, C 438; formed C-C in CC(=O)NCCc1ccccc1 370, C-H in N#CCN 351; ΔH 732 - 721 = 11 kJ/mol